**Electron affinities of radicals, computed (isolated molecules, 298.15 K, ±2 kJ/mol)**

radical: anion; electron affinity (kJ/mol)
CN1CC[C](C(N)=O)CC1=O: CN1CC[C-](C(N)=O)CC1=O; 163.8
CN1CCC(C(N)=O)[CH]C1=O: CN1CCC(C(N)=O)[CH-]C1=O; 185.7
CC1=CC=C(CO)[N]1: Cc1ccc(CO)[n-]1; 210.5
O=C(NC1CSC[N]1)NC1OCCS1: O=C(NC1CSC[N-]1)NC1OCCS1; 220.5
Cc1ccc(C[O])[nH]1: Cc1ccc(C[O-])[nH]1; 220.9
O=S(=O)([CH]Cl)NCF: O=S(=O)([CH-]Cl)NCF; 236.4
[O]CCc1ccc(OC(NCc2ccccc2)c2cn[nH]c2)nn1: [O-]CCc1ccc(OC(NCc2ccccc2)c2cn[nH]c2)nn1; 249.4
[O]Cc1nnc[nH]1: [O-]Cc1nnc[nH]1; 270.0
O=C([N]C1OCCS1)NC1CSCN1: O=C([N-]C1OCCS1)NC1CSCN1; 298.7
O=C([N]C1CSCN1)NC1OCCS1: O=C([N-]C1CSCN1)NC1OCCS1; 307.1
CN1CCC(C([NH])=O)CC1=O: CN1CCC(C([NH-])=O)CC1=O; 309.8
OCCc1ccc(OC(NCc2ccccc2)C2=C[N]N=C2)nn1: OCCc1ccc(OC(NCc2ccccc2)c2cn[n-]c2)nn1; 310.7
OCC1=NN=C[N]1: OCc1nnc[n-]1; 345.3
O=S(=O)(CCl)[N]CF: O=S(=O)(CCl)[N-]CF; 374.7